Conformers of CC(=O)c1cc(Cl)c(COC(=O)c2ccsc2)c(F)c1C(N)=O, computed (gas phase, atoms numbered as in the SMILES, hydrogens last, ±0.1 kcal/mol)

conformer: shape | ΔE (kcal/mol)
1: C1-C2-C4-C5 112°; C6-C8-C9-O10 81°; C8-C9-O10-C11 -178°; C9-O10-C11-O12 -1°; O10-C11-C13-C14 179° | 0.00
2: C1-C2-C4-C5 -110°; C6-C8-C9-O10 -79°; C8-C9-O10-C11 175°; C9-O10-C11-O12 1°; O10-C11-C13-C14 180° | 0.00
3: C1-C2-C4-C5 116°; C6-C8-C9-O10 -85°; C8-C9-O10-C11 -180°; C9-O10-C11-O12 1°; O10-C11-C13-C14 -179° | 0.09
4: C1-C2-C4-C5 89°; C6-C8-C9-O10 89°; C8-C9-O10-C11 -177°; C9-O10-C11-O12 0°; O10-C11-C13-C14 -180° | 0.17
5: C1-C2-C4-C5 104°; C6-C8-C9-O10 81°; C8-C9-O10-C11 -176°; C9-O10-C11-O12 -1°; O10-C11-C13-C14 -1° | 0.22